**Geometry, calculated (gas phase, Å, at the energy minimum)**

**COCC(=O)OCS, C4H8O3S**

16
COCC(=O)OCS
H 1.9654 1.6773 1.5495
O -0.2058 -1.1942 0.4056
H 0.8596 -2.2654 -1.6562
H -1.4437 1.6359 0.7060
H -1.5839 -1.9347 -1.4649
C -0.5350 -0.1278 -0.0388
O -1.0503 0.0509 -1.2705
H 0.1807 1.8685 0.0599
O 0.0219 1.1076 1.9800
H -1.8019 -0.8761 -2.8858
S 0.4095 -1.6764 -2.7685
C -1.1513 -1.1366 -2.0590
H 1.6835 -0.0836 1.6099
C 1.4172 0.8758 2.0529
C -0.4431 1.2076 0.6735
H 1.6774 0.8712 3.1063

Rotational constants (GHz): 3.945, 0.816, 0.751

**C[C@H](c1ccccn1)n1nccc1C(F)(F)F, C11H10F3N3**

27
C[C@H](c1ccccn1)n1nccc1C(F)(F)F
C -1.1493 2.6363 -1.3701
C -0.8606 -0.7456 -0.0807
H 3.8281 -1.6304 2.2520
H -2.1309 3.5041 0.4466
F 0.1027 1.5713 -3.6629
H 2.9313 0.7064 2.2774
C 2.3816 -0.0938 1.8026
C -1.9749 -1.3289 0.7745
C 0.4874 -0.9000 0.5936
C -0.7898 1.3187 -1.5410
N 0.9576 -2.1503 0.5787
H -2.0450 -0.8003 1.7211
C 2.8814 -1.3881 1.7925
H 0.7360 1.1535 1.1853
F 1.0096 0.0776 -2.3986
N -1.6980 1.4666 0.4877
N -1.1406 0.6469 -0.4164
C 2.1316 -2.3779 1.1692
H -2.9298 -1.2533 0.2581
H -0.8128 -1.2919 -1.0210
F -0.9272 -0.2787 -3.2584
C 1.1604 0.1602 1.1921
H -1.7456 -2.3753 0.9601
H -1.0298 3.4355 -2.0777
H 2.4874 -3.3997 1.1368
C -0.1488 0.6690 -2.7163
C -1.7119 2.6680 -0.0850

Rotational constants (GHz): 0.732, 0.368, 0.324

**O=C(Nc1ccccc1)Nc1cnn[nH]1, C9H9N5O**

24
O=C(Nc1ccccc1)Nc1cnn[nH]1
H -3.3615 0.5064 -1.4463
N -1.8139 3.2098 -0.6839
N -2.9904 3.6586 -1.1651
C -2.9751 1.4880 -1.2438
N 1.4299 0.7658 0.6056
H 0.9560 -3.1750 -1.6703
H 1.0918 -0.7066 -1.5808
H 1.6697 -0.8881 2.6527
C 1.1709 -1.2925 -0.6753
O 0.6023 2.8618 0.3937
C 1.2739 -3.4295 0.4378
C -1.7654 1.8665 -0.7156
C 1.5251 -1.3961 1.7091
C 1.1090 -2.6808 -0.7218
C 0.4542 1.6599 0.2430
H 2.1467 1.1888 1.1699
H 1.2378 -4.5082 0.3966
C 1.3631 -0.6464 0.5456
H 1.6242 -3.3594 2.5548
H -1.0887 3.8191 -0.3409
C 1.4932 -2.7838 1.6500
N -3.6899 2.6176 -1.5023
H -0.7809 0.1124 -0.3200
N -0.6820 1.1119 -0.2927

Rotational constants (GHz): 1.457, 0.306, 0.268

**CC(=O)N(C(=O)n1ccc([N+](=O)[O-])n1)[Si](C)(C)C, C9H14N4O4Si**

32
CC(=O)N(C(=O)n1ccc([N+](=O)[O-])n1)[Si](C)(C)C
C 0.0071 3.5822 -0.4934
H 0.0087 4.6529 -0.4220
H 2.4545 -1.6014 1.8296
C -1.2944 0.2747 -0.8905
Si 0.1788 -1.1680 1.0627
C 2.0020 -1.3848 0.8598
H 2.2120 -2.2207 0.1942
C 1.1135 2.7115 -0.4367
O -0.1248 -3.0113 -1.0532
H -0.0392 0.0256 3.1623
H -0.4229 -2.6513 2.9056
H -1.3388 0.5134 2.0923
H -2.5354 -1.8786 -2.4947
H -0.3274 -3.5751 1.3968
O -2.4063 0.3798 -1.3370
H -1.2153 -2.7933 -3.2653
O 3.3345 2.2167 -0.1636
C -1.0503 2.7304 -0.6608
H 0.2801 1.2083 1.9012
C -0.7111 -2.0051 -1.3894
O 2.7131 4.3021 -0.2233
H -1.7391 -2.5714 1.7395
C -0.6544 -2.6380 1.8384
N -0.6254 -0.8818 -0.5489
H -2.1075 2.8909 -0.7660
N -0.5348 1.4644 -0.6852
N 0.8027 1.4402 -0.5530
H -1.2063 -1.0116 -3.2382
N 2.4997 3.0973 -0.2626
C -0.2688 0.2978 2.1299
H 2.4612 -0.4834 0.4567
C -1.4657 -1.9121 -2.6852

Rotational constants (GHz): 0.609, 0.281, 0.241

**COC[C@H](O)CP(=O)(O)O, C4H11O5P**

21
COC[C@H](O)CP(=O)(O)O
O 1.3134 -1.6713 -1.3469
H -0.3885 -0.8021 2.3313
C -0.1415 0.9221 1.1859
H -0.7538 -2.4642 0.6823
H -0.3921 -3.2707 -2.3824
H -0.3281 3.3258 0.1160
H 1.3561 3.0020 0.5963
H -1.8355 -1.1208 0.3201
P -0.1373 -1.4453 -1.3390
H 1.6625 -1.1395 0.4711
C -0.7895 -1.4290 0.3397
O -0.6758 -0.1486 -2.0411
O 0.3075 1.3602 -0.0872
O 1.3716 -0.9536 1.3780
H 0.4687 1.3946 1.9594
C 0.5711 2.7514 -0.1184
C 0.0161 -0.5825 1.3394
H 0.9058 2.9935 -1.1226
O -0.9691 -2.5526 -2.1080
H -1.1878 1.2153 1.3331
H -0.3738 0.6152 -1.5070

Rotational constants (GHz): 1.724, 0.873, 0.721